## Computed bonds broken and formed (gas phase, 298.15 K, bond dissociation enthalpies in kcal/mol, from a machine-learned potential, ±0.5 kcal/mol)

CC(C)(C)C=CCF + CCl → C + CC(C)(C=CCF)CCl
Broken: H-C in CC(C)(C)C=CCF 102.4, C-Cl in CCl 83.6
Formed: H-C in C 104.7, C-Cl in CC(C)(C=CCF)CCl 85.4
ΔH = 186.0 - 190.1 = -4.1 kcal/mol

CC(C)(C)C=CCN + ClCl → CC(C)(C)Cl + NCC=CCl
Broken: C-C in CC(C)(C)C=CCN 98.0, Cl-Cl in ClCl 57.8
Formed: C-Cl in CC(C)(C)Cl 85.4, C-Cl in NCC=CCl 95.1
ΔH = 155.8 - 180.5 = -24.7 kcal/mol

CC(C)C=CC1CC1 + S → CC(C)C=CC1CC1S + [H][H]
Broken: C-H in CC(C)C=CC1CC1 108.6, S-H in S 90.9
Formed: C-S in CC(C)C=CC1CC1S 84.1, H-H in [H][H] 104.1
ΔH = 199.5 - 188.2 = 11.3 kcal/mol

CC(C)C=CCC#N + BrBr → N#CCC=CBr + CC(C)Br
Broken: C-C in CC(C)C=CCC#N 100.9, Br-Br in BrBr 46.0
Formed: C-Br in N#CCC=CBr 80.4, C-Br in CC(C)Br 71.2
ΔH = 146.9 - 151.6 = -4.7 kcal/mol